# Reaction energies (calculated, gas phase, 298.15 K, from a machine-learned potential, ±0.8 kcal/mol)

reaction: type | ΔH (kcal/mol) | Gibbs energy of reaction (kcal/mol)
Cc1cc(Br)cc(S(C)(=O)=O)c1 + chlorine, ClCl → Cc1cc(Br)cc(S(=O)(=O)CCl)c1 + hydrogen chloride, Cl: chlorination of a saturated carbon | -23.1 | -22.3
Cc1cc(Br)cc(S(C)(=O)=O)c1 + nitric acid, O[N+](=O)[O-] → Cc1cc(Br)c([N+](=O)[O-])c(S(C)(=O)=O)c1 + water, O: nitration of the aromatic ring with nitric acid | -19.6 | -17.7
Cc1cc(Br)cc(S(C)(=O)=O)c1 + nitric acid, O[N+](=O)[O-] → Cc1cc(Br)cc(S(C)(=O)=O)c1[N+](=O)[O-] + water, O: nitration of the aromatic ring with nitric acid | -22.3 | -20.1
Cc1cc(Br)cc(S(C)(=O)=O)c1 + hydrogen chloride, Cl → Cc1cc(Cl)cc(S(C)(=O)=O)c1 + hydrogen bromide, Br: exchange of bromine for chlorine | 1.1 | 1.1
Cc1cc(C)cc(S(C)(=O)=O)c1 + chlorine, ClCl → Cc1cc(S(C)(=O)=O)cc(C)c1Cl + hydrogen chloride, Cl: chlorination of the aromatic ring | -30.5 | -28.7
Cc1cc(C)cc(S(C)(=O)=O)c1 + nitric acid, O[N+](=O)[O-] → Cc1cc(C)c([N+](=O)[O-])c(S(C)(=O)=O)c1 + water, O: nitration of the aromatic ring with nitric acid | -23.5 | -21.3
Cc1cc(C)cc(S(C)(=O)=O)c1 + nitric acid, O[N+](=O)[O-] → Cc1cc(S(C)(=O)=O)cc(C)c1[N+](=O)[O-] + water, O: nitration of the aromatic ring with nitric acid | -26.5 | -24.2
Cc1cc(C)cc(S(C)(=O)=O)c1 + chlorine, ClCl → Cc1cc(CCl)cc(S(C)(=O)=O)c1 + hydrogen chloride, Cl: chlorination of a saturated carbon | -26.8 | -25.7
Cc1cc(CO)cc(C(F)(F)F)c1 + chlorine, ClCl → OCc1cc(CCl)cc(C(F)(F)F)c1 + hydrogen chloride, Cl: chlorination of a saturated carbon | -26.5 | -25.4
Cc1cc(CO)cc(C(F)(F)F)c1 → Cc1cc(C=O)cc(C(F)(F)F)c1 + hydrogen, [H][H]: loss of hydrogen from the alcohol | 14.4 | 6.0
Cc1cc(CO)cc(C(F)(F)F)c1 + chlorine, ClCl → Cc1cc(C(O)Cl)cc(C(F)(F)F)c1 + hydrogen chloride, Cl: chlorination of a saturated carbon | -32.7 | -31.7